## Proton affinities of N#Cc1ccncc1Cl, computed (isolated molecules, 298.15 K, machine-learned potential, ±2 kJ/mol)

| ion formed | atom | proton affinity (kJ/mol) |
| --- | --- | --- |
| N#Cc1cc[nH+]cc1Cl | N | 863.3 |
| [NH+]#Cc1ccncc1Cl | N | 772.1 |